**Isomers (calculated, gas phase, 298.15 K, machine-learned potential, ±0.9 kJ/mol)**

C11H15NO

isomer: ΔH relative to the lowest isomer listed (kJ/mol)
COc1ccc(/C=C\N(C)C)cc1: 16
COc1ccc(/C=C/N(C)C)cc1: 0

C8H9BrN2

C=Cc1c(C)cnn1/C=C\Br: 10
C=Cc1c(C)cnn1/C=C/Br: 0